# Enthalpies of homolysis (calculated, isolated molecules, 298.15 K, some bonds left out, machine-learned potential, ±2 kJ/mol)

## CC(=O)c1cccnc1CO

bond: radicals formed | enthalpy of homolysis (kJ/mol)
- C-C: [CH3] + O=[C]c1cccnc1CO | 352.0
- C-C: C[C]=O + OCc1[c]cccn1 | 401.7
- C-C: CC(=O)c1[c]nccc1 + [CH2]O | 396.4
- C-O: [CH2]c1ncccc1C(C)=O + [OH] | 356.7
- C-H: [CH2]C(=O)c1cccnc1CO + [H] | 403.8
- C-H: CC(=O)c1[c]ccnc1CO + [H] | 464.6
- C-H: CC(=O)c1c[c]cnc1CO + [H] | 477.8
- C-H: CC(=O)c1cc[c]nc1CO + [H] | 452.3
- C-H: CC(=O)c1cccnc1[CH]O + [H] | 324.7
- O-H: CC(=O)c1cccnc1C[O] + [H] | 453.5

## CC(=O)NN1CCN(C)CC1

- C-C: [CH3] + CN1CCN(N[C]=O)CC1 | 367.7
- C-N: C[C]=O + CN1CCN([NH])CC1 | 319.4
- N-N: CC([NH])=O + CN1CC[N]CC1 | 303.7
- C-N: CC(=O)NN1CC[N]CC1 + [CH3] | 341.5
- C-H: [CH2]C(=O)NN1CCN(C)CC1 + [H] | 411.1
- N-H: CC(=O)[N]N1CCN(C)CC1 + [H] | 354.0
- C-H: CC(=O)NN1[CH]CN(C)CC1 + [H] | 397.7
- C-H: CC(=O)NN1C[CH]N(C)CC1 + [H] | 389.2
- C-H: [CH2]N1CCN(NC(C)=O)CC1 + [H] | 390.8

## CC(=O)Oc1ccc2c(C(C)=O)c[nH]c2c1

- C-C: [CH3] + CC(=O)c1c[nH]c2cc(O[C]=O)ccc12 | 389.0
- C-O: C[C]=O + CC(=O)c1c[nH]c2cc([O])ccc12 | 306.2
- C-O: CC([O])=O + CC(=O)c1c[nH]c2c[c]ccc12 | 418.4
- C-C: CC(=O)Oc1ccc2[c]c[nH]c2c1 + C[C]=O | 451.5
- C-C: CC(=O)Oc1ccc2c([C]=O)c[nH]c2c1 + [CH3] | 353.2
- C-H: [CH2]C(=O)Oc1ccc2c(C(C)=O)c[nH]c2c1 + [H] | 413.3
- C-H: CC(=O)Oc1[c]cc2c(C(C)=O)c[nH]c2c1 + [H] | 480.3
- C-H: CC(=O)Oc1c[c]c2c(C(C)=O)c[nH]c2c1 + [H] | 475.8
- C-H: [CH2]C(=O)c1c[nH]c2cc(OC(C)=O)ccc12 + [H] | 404.4
- C-H: CC(=O)Oc1ccc2c(C(C)=O)[c][nH]c2c1 + [H] | 497.3
- N-H: CC(=O)Oc1ccc2c(c1)[N]C=C2C(C)=O + [H] | 390.0
- C-H: CC(=O)Oc1[c]c2[nH]cc(C(C)=O)c2cc1 + [H] | 475.9

## CP(C)CC(CCl)N=O

- C-P: [CH3] + C[P]CC(CCl)N=O | 312.7
- C-C: [CH2]P(C)C + O=N[CH]CCl | 232.9
- C-C: CP(C)C[CH]N=O + [CH2]Cl | 232.6
- C-Cl: [CH2]C(CP(C)C)N=O + [Cl] | 344.3
- C-N: CP(C)C[CH]CCl + [N]=O | 151.0
- C-H: [CH2]P(C)CC(CCl)N=O + [H] | 408.8
- C-H: CP(C)[CH]C(CCl)N=O + [H] | 387.2
- C-H: CP(C)C[C](CCl)N=O + [H] | 282.9
- C-H: CP(C)CC([CH]Cl)N=O + [H] | 400.7

## CC(=O)c1cc(-c2ccccc2)nc(N(C)C)n1

- C-C: [CH3] + CN(C)c1nc([C]=O)cc(-c2ccccc2)n1 | 371.0
- C-C: C[C]=O + CN(C)c1n[c]cc(-c2ccccc2)n1 | 385.3
- C-C: CC(=O)c1c[c]nc(N(C)C)n1 + [c]1ccccc1 | 477.0
- C-N: CC(=O)c1cc(-c2ccccc2)n[c]n1 + C[N]C | 431.2
- C-N: C[N]c1nc(C(C)=O)cc(-c2ccccc2)n1 + [CH3] | 346.5
- C-H: [CH2]C(=O)c1cc(-c2ccccc2)nc(N(C)C)n1 + [H] | 399.4
- C-H: CC(=O)c1[c]c(-c2ccccc2)nc(N(C)C)n1 + [H] | 485.1
- C-H: CC(=O)c1cc(-c2[c]cccc2)nc(N(C)C)n1 + [H] | 468.5
- C-H: CC(=O)c1cc(-c2c[c]ccc2)nc(N(C)C)n1 + [H] | 471.1
- C-H: CC(=O)c1cc(-c2cc[c]cc2)nc(N(C)C)n1 + [H] | 472.2
- C-H: [CH2]N(C)c1nc(C(C)=O)cc(-c2ccccc2)n1 + [H] | 380.8

## CC(C)c1ccc2cccc(C(=O)O)c2c1

- C-C: [CH3] + C[CH]c1ccc2cccc(C(=O)O)c2c1 | 321.7
- C-C: C[CH]C + O=C(O)c1cccc2cc[c]cc12 | 423.6
- C-C: CC(C)c1ccc2ccc[c]c2c1 + O=[C]O | 438.4
- C-O: CC(C)c1ccc2cccc([C]=O)c2c1 + [OH] | 448.2
- C-H: [CH2]C(C)c1ccc2cccc(C(=O)O)c2c1 + [H] | 425.0
- C-H: C[C](C)c1ccc2cccc(C(=O)O)c2c1 + [H] | 358.1
- C-H: CC(C)c1[c]cc2cccc(C(=O)O)c2c1 + [H] | 469.1
- C-H: CC(C)c1c[c]c2cccc(C(=O)O)c2c1 + [H] | 472.2
- C-H: CC(C)c1ccc2[c]ccc(C(=O)O)c2c1 + [H] | 472.5
- C-H: CC(C)c1ccc2c[c]cc(C(=O)O)c2c1 + [H] | 473.9
- C-H: CC(C)c1ccc2cc[c]c(C(=O)O)c2c1 + [H] | 472.5
- O-H: CC(C)c1ccc2cccc(C([O])=O)c2c1 + [H] | 452.0
- C-H: CC(C)c1[c]c2c(C(=O)O)cccc2cc1 + [H] | 467.5

## O=[N+]([O-])CC=Cc1cccc(-c2ccccc2)c1

- C-C: [CH2][N+](=O)[O-] + [CH]=Cc1cccc(-c2ccccc2)c1 | 427.1
- C-C: [CH]=CC[N+](=O)[O-] + [c]1cccc(-c2ccccc2)c1 | 492.1
- C-C: O=[N+]([O-])CC=Cc1c[c]ccc1 + [c]1ccccc1 | 495.0
- C-H: O=[N+]([O-])[CH]C=Cc1cccc(-c2ccccc2)c1 + [H] | 330.8
- C-H: O=[N+]([O-])C[C]=Cc1cccc(-c2ccccc2)c1 + [H] | 465.0
- C-H: O=[N+]([O-])CC=[C]c1cccc(-c2ccccc2)c1 + [H] | 437.2
- C-H: O=[N+]([O-])CC=Cc1[c]ccc(-c2ccccc2)c1 + [H] | 474.3
- C-H: O=[N+]([O-])CC=Cc1c[c]cc(-c2ccccc2)c1 + [H] | 472.3
- C-H: O=[N+]([O-])CC=Cc1cc[c]c(-c2ccccc2)c1 + [H] | 472.9
- C-H: O=[N+]([O-])CC=Cc1cccc(-c2[c]cccc2)c1 + [H] | 470.7
- C-H: O=[N+]([O-])CC=Cc1cccc(-c2c[c]ccc2)c1 + [H] | 471.3
- C-H: O=[N+]([O-])CC=Cc1cccc(-c2cc[c]cc2)c1 + [H] | 472.9
- C-H: O=[N+]([O-])CC=Cc1[c]c(-c2ccccc2)ccc1 + [H] | 469.3
- C-N: O=[N+][O-] + [CH2]C=Cc1cccc(-c2ccccc2)c1 | 174.8

## Fc1ccc(C(Cl)Cl)cc1

- C-F: [F] + ClC(Cl)c1cc[c]cc1 | 529.7
- C-C: Fc1cc[c]cc1 + Cl[CH]Cl | 414.5
- C-Cl: Fc1ccc([CH]Cl)cc1 + [Cl] | 281.8
- C-H: Fc1[c]cc(C(Cl)Cl)cc1 + [H] | 483.5
- C-H: Fc1c[c]c(C(Cl)Cl)cc1 + [H] | 475.2
- C-H: Fc1ccc([C](Cl)Cl)cc1 + [H] | 398.4